Vibrations, calculated (gas phase, harmonic):

COc1ccc(OCCNN)cc1, C9H14N2O2

Vibrational wavenumbers, cm⁻¹: 28, 44, 68, 92, 118, 163, 202, 250, 264, 268, 294, 377, 384, 428, 430, 459, 524, 545, 601, 648, 717, 747, 803, 809, 830, 837, 890, 914, 934, 956, 999, 1025, 1057, 1086, 1101, 1130, 1159, 1183, 1188, 1205, 1212, 1266, 1268, 1297, 1307, 1320, 1328, 1336, 1393, 1416, 1455, 1471, 1480, 1506, 1518, 1519, 1524, 1554, 1634, 1670, 1674, 3016, 3017, 3055, 3070, 3083, 3113, 3155, 3197, 3201, 3220, 3222, 3462, 3495, 3582
Zero-point energy: 144.1 kcal/mol
Entropy at 298.15 K (vibrations below 60 cm^-1 counted as 60): 474.7 J/(mol K)
Rotational constants (GHz): 2.554, 0.299, 0.290

COc1ccc(Oc2ccc[nH]2)nc1, C10H10N2O2

Vibrational wavenumbers, cm⁻¹: 2, 48, 86, 116, 147, 241, 263, 282, 310, 338, 373, 441, 485, 534, 573, 574, 628, 633, 662, 711, 734, 751, 776, 794, 846, 865, 882, 891, 896, 985, 997, 1035, 1040, 1080, 1096, 1134, 1143, 1184, 1217, 1258, 1272, 1286, 1302, 1328, 1369, 1424, 1429, 1480, 1504, 1507, 1516, 1520, 1533, 1615, 1630, 1666, 3022, 3091, 3164, 3206, 3211, 3227, 3254, 3272, 3283, 3627
Zero-point energy: 118.4 kcal/mol
Entropy at 298.15 K (vibrations below 60 cm^-1 counted as 60): 450.7 J/(mol K)
Rotational constants (GHz): 2.220, 0.330, 0.288

COc1ccc(Oc2ccsc2)s1, C9H8O2S2

Vibrational wavenumbers, cm⁻¹: 29, 44, 49, 90, 172, 203, 241, 250, 305, 359, 381, 429, 464, 508, 553, 559, 610, 626, 669, 684, 720, 738, 760, 773, 776, 850, 858, 890, 893, 969, 1034, 1064, 1088, 1171, 1184, 1201, 1215, 1245, 1259, 1270, 1368, 1439, 1460, 1472, 1501, 1516, 1573, 1586, 1619, 3027, 3098, 3168, 3227, 3233, 3243, 3259, 3263
Zero-point energy: 94.7 kcal/mol
Entropy at 298.15 K (vibrations below 60 cm^-1 counted as 60): 460.5 J/(mol K)
Rotational constants (GHz): 1.793, 0.293, 0.280

COc1ccc(P(C)C)cc1B(O)O/C=N/O, C10H15BNO4P

Vibrational wavenumbers, cm⁻¹: 23, 38, 57, 59, 69, 77, 105, 135, 137, 182, 192, 209, 212, 215, 248, 267, 299, 316, 316, 353, 363, 375, 382, 415, 435, 534, 549, 593, 647, 650, 665, 692, 715, 722, 757, 770, 821, 830, 860, 885, 916, 948, 956, 967, 980, 995, 1054, 1082, 1123, 1148, 1183, 1183, 1213, 1217, 1276, 1295, 1301, 1308, 1315, 1329, 1367, 1393, 1436, 1447, 1465, 1468, 1477, 1479, 1482, 1506, 1517, 1526, 1612, 1639, 1716, 3026, 3029, 3034, 3109, 3113, 3113, 3129, 3129, 3162, 3170, 3180, 3181, 3219, 3767, 3858
Zero-point energy: 156.8 kcal/mol
Entropy at 298.15 K (vibrations below 60 cm^-1 counted as 60): 594.2 J/(mol K)
Rotational constants (GHz): 0.477, 0.233, 0.163

COc1ccc(P(C)C)cc1B(O)O/C=N\O, C10H15BNO4P

Vibrational wavenumbers, cm⁻¹: 22, 30, 56, 60, 64, 85, 109, 131, 150, 176, 206, 211, 228, 244, 266, 274, 278, 307, 331, 360, 375, 404, 408, 425, 548, 560, 574, 609, 646, 667, 689, 715, 719, 731, 767, 796, 825, 828, 874, 884, 895, 920, 940, 946, 967, 971, 1049, 1080, 1124, 1146, 1182, 1184, 1193, 1215, 1272, 1305, 1312, 1316, 1329, 1341, 1372, 1389, 1403, 1443, 1468, 1468, 1477, 1481, 1483, 1506, 1517, 1528, 1612, 1642, 1731, 3026, 3028, 3033, 3107, 3115, 3118, 3126, 3130, 3161, 3166, 3189, 3220, 3231, 3763, 3848
Zero-point energy: 157.4 kcal/mol
Entropy at 298.15 K (vibrations below 60 cm^-1 counted as 60): 586.6 J/(mol K)
Rotational constants (GHz): 0.431, 0.296, 0.180